Conformers (calculated, gas phase, atoms numbered as in the SMILES, hydrogens last, ±0.4 kJ/mol)

**C=C[C@H]1C[C@H]2[C@@H](N1)N(CN)CC[C@@]2(C(=O)O)[Si](C)(C)CC(=O)O**

| conformer | shape | energy above the lowest (kJ/mol) |
| --- | --- | --- |
| 1 | C1-C2-C3-C4 12°; C6-N8-C9-N10 87°; N8-C9-N10-H35 -58°; C12-C13-C14-O15 -158°; C13-C14-O16-H41 176°; C4 on C5 axial; N7 on C6 equatorial; C9 on N8 equatorial; C14 on C13 axial; Si17 on C13 equatorial; hydrogen bond N10-H···N7 2.28 Å | 0.00 |
| 2 | C1-C2-C3-C4 -131°; C6-N8-C9-N10 -63°; N8-C9-N10-H35 140°; C12-C13-C14-O15 -159°; C13-C14-O16-H41 161°; C4 on C5 axial; N7 on C6 equatorial; C9 on N8 equatorial; C14 on C13 axial; Si17 on C13 equatorial | 1.69 |
| 3 | C1-C2-C3-C4 130°; C6-N8-C9-N10 -160°; N8-C9-N10-H35 47°; C12-C13-C14-O15 -156°; C13-C14-O16-H41 176° | 2.27 |
| 4 | C1-C2-C3-C4 120°; C6-N8-C9-N10 165°; N8-C9-N10-H35 -69°; C12-C13-C14-O15 -153°; C13-C14-O16-H41 177°; C4 on C5 axial; N7 on C6 equatorial; C9 on N8 equatorial; C14 on C13 axial; Si17 on C13 equatorial | 2.46 |
| 5 | C1-C2-C3-C4 16°; C6-N8-C9-N10 -61°; N8-C9-N10-H35 -55°; C12-C13-C14-O15 21°; C13-C14-O16-H41 -177°; C4 on C5 axial; N7 on C6 equatorial; C9 on N8 equatorial; C14 on C13 axial; Si17 on C13 equatorial | 3.35 |

**CP(C)CO/C=C/CC#N**

| conformer | shape | energy above the lowest (kJ/mol) |
| --- | --- | --- |
| 1 | C1-P2-C4-O5 -51°; P2-C4-O5-C6 180°; C4-O5-C6-C7 0°; C6-C7-C8-C9 0° | 0.00 |
| 2 | C1-P2-C4-O5 51°; P2-C4-O5-C6 -179°; C4-O5-C6-C7 -1°; C6-C7-C8-C9 -120° | 1.00 |
| 3 | C1-P2-C4-O5 -51°; P2-C4-O5-C6 180°; C4-O5-C6-C7 -175°; C6-C7-C8-C9 -1° | 6.04 |
| 4 | C1-P2-C4-O5 -174°; P2-C4-O5-C6 180°; C4-O5-C6-C7 2°; C6-C7-C8-C9 121° | 6.21 |
| 5 | C1-P2-C4-O5 -175°; P2-C4-O5-C6 -179°; C4-O5-C6-C7 -1°; C6-C7-C8-C9 -119° | 6.67 |